# Calculated geometry and vibrations (gas phase, Å, at the energy minimum)

## O=C(Oc1c[nH]nn1)c1nnc(C(=O)[C@]23CCNC[C@H]2CN3)[nH]1, C12H14N8O3

Vibrational wavenumbers, cm⁻¹: 21, 26, 40, 51, 57, 81, 93, 114, 144, 164, 166, 197, 207, 232, 267, 330, 353, 367, 380, 386, 393, 439, 489, 492, 518, 587, 590, 633, 647, 674, 684, 685, 695, 731, 738, 777, 791, 800, 805, 820, 850, 868, 892, 914, 955, 974, 984, 998, 1014, 1026, 1044, 1047, 1060, 1065, 1084, 1096, 1100, 1120, 1137, 1158, 1168, 1174, 1199, 1205, 1225, 1264, 1276, 1293, 1311, 1314, 1328, 1336, 1358, 1365, 1368, 1372, 1409, 1430, 1440, 1472, 1484, 1487, 1501, 1507, 1511, 1524, 1526, 1559, 1595, 1744, 1782, 2942, 2958, 3038, 3050, 3070, 3093, 3094, 3101, 3113, 3335, 3518, 3545, 3636, 3669
Zero-point energy: 752 kJ/mol
Entropy at 298.15 K (vibrations below 60 cm^-1 counted as 60): 598.2 J/(mol K)
Rotational constants (GHz): 1.063, 0.088, 0.087

37
O=C(Oc1c[nH]nn1)c1nnc(C(=O)[C@]23CCNC[C@H]2CN3)[nH]1
H -1.6304 -2.9415 -1.2829
C -0.3472 -1.3546 -3.4444
H 2.1495 4.5218 4.4203
C 1.2628 4.3298 4.9873
C 0.0951 0.2584 0.0611
N -0.2053 4.5140 6.6600
N -0.6885 3.6364 5.8273
H 0.1634 -4.6021 -1.3571
H 1.7409 1.5470 0.4098
O 1.7218 3.0222 2.6229
C 0.6715 2.4547 2.7881
N -0.1044 -3.7758 -3.2506
N -0.9994 0.0031 0.7514
C 0.1807 3.5052 4.8045
C -1.8729 -1.1563 -3.4735
H 1.3881 -2.4563 -3.9901
H 0.3182 -4.5993 -3.6551
H -2.3961 -2.1151 -3.4770
N 0.9617 4.9310 6.1609
H -0.0016 -2.7280 -5.0515
C 0.5120 -0.3478 -1.2267
H 1.4931 5.6178 6.6652
O 1.6164 -0.0945 -1.6631
C 0.2981 -2.5990 -4.0104
H 0.1560 -0.4673 -3.8247
N -1.7753 -0.5331 -2.1288
C -0.5973 -2.6012 -1.1999
C -0.4910 -1.2379 -1.9081
H -2.2817 -0.5017 -4.2401
N -0.9620 0.7736 1.8781
C 0.2945 -3.6424 -1.8550
H -2.4985 -0.7714 -1.4607
C 0.1552 1.4680 1.8263
H 1.3518 -3.3519 -1.7522
H -0.3744 -2.4984 -0.1373
O -0.1583 2.6192 3.8209
N 0.8535 1.1734 0.7051

## O=C(Oc1c[nH]nn1)c1nnc(C(=O)[C@]23CCNC[C@@H]2CN3)[nH]1, C12H14N8O3

Vibrational wavenumbers, cm⁻¹: 20, 25, 35, 50, 53, 83, 119, 125, 148, 168, 200, 213, 234, 257, 293, 308, 329, 366, 375, 384, 410, 437, 475, 503, 534, 566, 586, 632, 655, 670, 674, 687, 691, 731, 738, 756, 783, 797, 800, 806, 827, 868, 887, 921, 951, 966, 979, 984, 994, 1025, 1043, 1046, 1055, 1065, 1073, 1078, 1102, 1132, 1136, 1152, 1171, 1185, 1196, 1202, 1243, 1246, 1269, 1276, 1295, 1316, 1318, 1328, 1339, 1350, 1365, 1386, 1398, 1425, 1438, 1474, 1475, 1496, 1506, 1514, 1516, 1521, 1524, 1557, 1594, 1724, 1782, 2967, 2989, 3056, 3062, 3071, 3100, 3112, 3126, 3132, 3335, 3499, 3560, 3636, 3667
Zero-point energy: 752 kJ/mol
Entropy at 298.15 K (vibrations below 60 cm^-1 counted as 60): 591.7 J/(mol K)
Rotational constants (GHz): 0.930, 0.094, 0.093

37
O=C(Oc1c[nH]nn1)c1nnc(C(=O)[C@]23CCNC[C@@H]2CN3)[nH]1
H 1.4298 0.0721 -4.4325
C -2.1062 1.1648 5.2487
H 0.7932 -0.8516 1.6267
C 1.8002 -1.8038 -3.4865
H 3.3314 1.3284 -3.6458
H -2.2932 0.5295 8.2837
C -1.6531 0.3568 6.2619
C -0.7423 0.5866 1.9576
N 0.4164 -2.1982 -3.1464
C 0.0562 0.2756 -0.0056
C 2.7096 0.8042 -2.9248
H 2.4695 -2.2208 -2.7380
H -1.4194 0.0152 -2.2276
H 1.4979 2.0862 -1.6839
N -1.3661 1.4237 1.1564
H 3.3041 0.4768 -2.0716
O -1.8350 1.2200 3.9104
C -0.6163 -1.3431 -3.7478
N 1.4658 1.5526 -2.5462
O -0.2886 -0.4315 4.0219
C -0.6676 0.0205 -3.0130
H 0.2578 -3.1635 -3.3941
C 0.7356 0.2463 -2.4755
N -3.1321 1.8568 7.0037
C 0.9500 -0.2672 -1.0658
C 1.7655 -0.2902 -3.4597
N 0.1611 -0.1515 1.2731
N -2.3305 0.8386 7.3289
H -1.5707 -1.8554 -3.6449
H -0.9134 0.8253 -3.7057
N -2.9964 2.0595 5.7239
H 2.1051 -2.1606 -4.4769
C -0.9188 0.3902 3.4054
N -0.8573 1.2231 -0.0966
H -0.4502 -1.1835 -4.8213
O 1.8658 -0.9766 -0.6965
H -0.9579 -0.4553 6.3045